**Electron affinities of radicals (calculated, gas phase, 298.15 K, ±0.6 kcal/mol)**

radical,anion,electron affinity (kcal/mol)
C=CC[C]1C(=O)NC(=O)C1Oc1ccccc1,C=CC[C-]1C(=O)NC(=O)C1Oc1ccccc1,58.9
C=CCC1[C](Oc2ccccc2)C(=O)NC1=O,C=CCC1C(=O)NC(=O)[C-]1Oc1ccccc1,50.3
COC(=O)C1CCCC([S])N1,COC(=O)C1CCCC([S-])N1,55.1